**Enthalpies of isomers (calculated, gas phase, 298.15 K)**

C7H9NO3 (±0.2 kcal/mol):

| isomer | relative enthalpy (kcal/mol) |
| --- | --- |
| CC(=O)[C@H](C=O)/C=C/C(N)=O | 1.8 |
| CC(=O)[C@H](C=O)/C=C\C(N)=O | 0.0 |

C10H12BrN5O4S2 (±0.3 kcal/mol):

| isomer | relative enthalpy (kcal/mol) |
| --- | --- |
| CC(=O)c1c(Br)nnc2c1[C@](NC=O)(S(N)(=O)=O)CS[C@@H]2N | 0.4 |
| CC(=O)c1c(Br)nnc2c1[C@](NC=O)(S(N)(=O)=O)CS[C@H]2N | 0.0 |

C7H10N2O4 (±0.6 kcal/mol):

| isomer | relative enthalpy (kcal/mol) |
| --- | --- |
| C=C[C@H](N/C=C\[N+](=O)[O-])C(=O)OC | 102.6 |
| CC(=O)NC/C=C/C(=O)C[N+](=O)[O-] | 87.9 |
| CC(=O)NCC(=O)/C=C\C[N+](=O)[O-] | 83.7 |
| CC(=O)N[C@](O)(C#N)COC(C)=O | 7.4 |
| CC(=O)NCOC(=O)/C=C/C(N)=O | 0.0 |